**Reaction enthalpies from bond strengths, computed (isolated molecules, 298.15 K, bond dissociation enthalpies in kJ/mol, ±2 kJ/mol)**

C#CCOC(=O)CC=C + BrBr (bromine) → C=CCC(=O)OCBr + C#CBr (bromoacetylene)
Broken: C-C in C#CCOC(=O)CC=C 506.7, Br-Br in BrBr (bromine) 192.5
Formed: C-Br in C=CCC(=O)OCBr 277.4, C-Br in C#CBr (bromoacetylene) 398.6
ΔH = 699.2 - 676.0 = 23.2 kJ/mol

N#CCOCCCl + Br (hydrogen bromide) → N#CCOCBr + CCl (chloromethane)
Broken: C-C in N#CCOCCCl 360.7, Br-H in Br (hydrogen bromide) 364.7
Formed: C-Br in N#CCOCBr 291.5, C-H in CCl (chloromethane) 414.8
ΔH = 725.4 - 706.3 = 19.1 kJ/mol